Bonds broken and formed (calculated, gas phase, 298.15 K, bond dissociation enthalpies in kcal/mol, ±0.5 kcal/mol):

CC(=O)NN1CCCC1 + CCl -> C + CC(=O)NN1CCC(Cl)C1: ΔH -6.4 kcal/mol
  broken: H-C in CC(=O)NN1CCCC1 97.6, C-Cl in CCl 83.6
  formed: H-C in C 104.7, C-Cl in CC(=O)NN1CCC(Cl)C1 82.9